Computed reaction energies (isolated molecules, 298.15 K, ±0.6 kcal/mol)

reaction                                                                                type                                                   reaction enthalpy (kcal/mol)  ΔG (kcal/mol)
Nc1cccc(Br)c1 + hydrogen chloride (Cl) → Nc1cccc(Cl)c1 + hydrogen bromide (Br)          exchange of bromine for chlorine                       1.1                           1.1
Nc1cccc(Br)c1 + chlorine (ClCl) → Nc1cc(Br)ccc1Cl + hydrogen chloride (Cl)              chlorination of the aromatic ring                      -30.0                         -29.4
Nc1cccc(Br)c1 + nitric acid (O[N+](=O)[O-]) → Nc1ccc([N+](=O)[O-])c(Br)c1 + water (O)   nitration of the aromatic ring with nitric acid        -24.7                         -23.3
Nc1cccc(Br)c1 + nitric acid (O[N+](=O)[O-]) → Nc1cccc(Br)c1[N+](=O)[O-] + water (O)     nitration of the aromatic ring with nitric acid        -24.6                         -22.9
Nc1cccc(Br)c1 + chlorine (ClCl) → Nc1cccc(Br)c1Cl + hydrogen chloride (Cl)              chlorination of the aromatic ring                      -28.3                         -27.5
CN(C)C1CCCC(C#N)C1 + water (O) → CN(C)C1CCCC(C(N)=O)C1                                  addition of water to the C≡N bond                      -16.2                         -5.3
CN(C)C1CCCC(C#N)C1 + methane (C) → hydrogen cyanide (C#N) + CC1CCCC(N(C)C)C1            exchange of groups with methane                        10.2                          9.7
CN(C)C1CCCC(C#N)C1 + chlorine (ClCl) → CN(C)C1(Cl)CCCC(C#N)C1 + hydrogen chloride (Cl)  chlorination of a saturated carbon                     -36.8                         -36.1
CN(C)C1CCCC(C#N)C1 + chlorine (ClCl) → CN(C)C1CC(Cl)CC(C#N)C1 + hydrogen chloride (Cl)  chlorination of a saturated carbon                     -30.1                         -29.9
O=CC1=NOCC1 + methane (C) → formaldehyde (C=O) + CC1=NOCC1                              exchange of groups with methane                        9.4                           8.1
O=CC1=NOCC1 + hydrogen ([H][H]) → O=CC1CCON1                                            hydrogenation of the C=N bond                          -10.5                         -1.7
O=CC1=NOCC1 + hydrogen cyanide (C#N) → N#CC(O)C1=NOCC1                                  addition of hydrogen cyanide to the carbonyl group     -9.8                          1.0
O=CC1=NOCC1 + methylamine (CN) → CN=CC1=NOCC1 + water (O)                               imine formation with methylamine                       -7.5                          -6.1
O=CC1=NOCC1 + hydrogen peroxide (OO) → O=C(O)C1=NOCC1 + water (O)                       oxidation of the C(=O)-H group with hydrogen peroxide  -85.1                         -83.6
O=CC1=NOCC1 + hydrogen ([H][H]) → OCC1=NOCC1                                            hydrogenation of the C=O bond                          -16.4                         -7.9
O=CC1=NOCC1 + hydroxylamine (NO) → ON=CC1=NOCC1 + water (O)                             oxime formation                                        -14.9                         -13.3
O=CC1=NOCC1 + chlorine (ClCl) → O=CC1=NOC(Cl)C1 + hydrogen chloride (Cl)                chlorination of a saturated carbon                     -31.0                         -30.2